Deprotonation enthalpies, computed (isolated molecules, 298.15 K, machine-learned potential, ±0.6 kcal/mol):

CC(=O)CC1C=CCC=C1

ion formed: atom, deprotonation enthalpy (kcal/mol)
- CC(=O)[CH-]C1C=CCC=C1: C, 361.8
- [CH2-]C(=O)CC1C=CCC=C1: C, 364.0

C=CC(CCO)CC(C=C)c1ccc(OC)cc1

- C=CC(CC[O-])CC(C=C)c1ccc(OC)cc1: O, 365.3